Conformers (calculated, gas phase, atoms numbered as in the SMILES, hydrogens last, machine-learned potential, ±0.4 kJ/mol):

C(=C/C1CC1)/OCC1CCC1

| conformer | shape | ΔE (kJ/mol) |
| --- | --- | --- |
| 1 | C1-C2-C3-C4 147°; C2-C1-O6-C7 -172°; C1-O6-C7-C8 -180°; O6-C7-C8-C9 -174° | 0.0 |
| 2 | C1-C2-C3-C4 147°; C2-C1-O6-C7 -177°; C1-O6-C7-C8 -178°; O6-C7-C8-C9 174° | 0.1 |
| 3 | C1-C2-C3-C4 -118°; C2-C1-O6-C7 170°; C1-O6-C7-C8 176°; O6-C7-C8-C9 -54° | 4.8 |
| 4 | C1-C2-C3-C4 -114°; C2-C1-O6-C7 169°; C1-O6-C7-C8 179°; O6-C7-C8-C9 67° | 6.4 |
| 5 | C1-C2-C3-C4 -85°; C2-C1-O6-C7 156°; C1-O6-C7-C8 -73°; O6-C7-C8-C9 -164° | 8.0 |

C(=C/C1CC1)/OCc1ccco1

| conformer | shape | ΔE (kJ/mol) |
| --- | --- | --- |
| 1 | C1-C2-C3-C4 -148°; C2-C1-O6-C7 163°; C1-O6-C7-C8 -73°; O6-C7-C8-C9 -95° | 0.0 |
| 2 | C1-C2-C3-C4 -144°; C2-C1-O6-C7 171°; C1-O6-C7-C8 -69°; O6-C7-C8-C9 -90° | 0.2 |
| 3 | C1-C2-C3-C4 -143°; C2-C1-O6-C7 152°; C1-O6-C7-C8 -76°; O6-C7-C8-C9 -4° | 0.6 |
| 4 | C1-C2-C3-C4 142°; C2-C1-O6-C7 173°; C1-O6-C7-C8 -75°; O6-C7-C8-C9 -3° | 0.8 |
| 5 | C1-C2-C3-C4 -38°; C2-C1-O6-C7 152°; C1-O6-C7-C8 -72°; O6-C7-C8-C9 109° | 3.9 |

C(=C/C1CCC1)/OCc1ccncc1

| conformer | shape | ΔE (kJ/mol) |
| --- | --- | --- |
| 1 | C1-C2-C3-C4 129°; C2-C1-O7-C8 152°; C1-O7-C8-C9 -74°; O7-C8-C9-C10 -17° | 0.0 |
| 2 | C1-C2-C3-C4 127°; C2-C1-O7-C8 163°; C1-O7-C8-C9 -76°; O7-C8-C9-C10 170° | 0.1 |
| 3 | C1-C2-C3-C4 131°; C2-C1-O7-C8 -166°; C1-O7-C8-C9 71°; O7-C8-C9-C10 -158° | 0.2 |
| 4 | C1-C2-C3-C4 -127°; C2-C1-O7-C8 178°; C1-O7-C8-C9 -73°; O7-C8-C9-C10 166° | 0.6 |

C(=C\C1CCC1)/OCc1ccncc1

| conformer | shape | ΔE (kJ/mol) |
| --- | --- | --- |
| 1 | C1-C2-C3-C4 129°; C2-C1-O7-C8 4°; C1-O7-C8-C9 -75°; O7-C8-C9-C10 163° | 0.0 |
| 2 | C1-C2-C3-C4 10°; C2-C1-O7-C8 1°; C1-O7-C8-C9 178°; O7-C8-C9-C10 -8° | 3.7 |
| 3 | C1-C2-C3-C4 134°; C2-C1-O7-C8 3°; C1-O7-C8-C9 -73°; O7-C8-C9-C10 159° | 4.8 |
| 4 | C1-C2-C3-C4 130°; C2-C1-O7-C8 0°; C1-O7-C8-C9 179°; O7-C8-C9-C10 168° | 5.8 |
| 5 | C1-C2-C3-C4 -62°; C2-C1-O7-C8 6°; C1-O7-C8-C9 -76°; O7-C8-C9-C10 -28° | 10.7 |